Calculated reaction enthalpies from bond strengths (isolated molecules, 298.15 K, bond dissociation enthalpies in kJ/mol, from a machine-learned potential, ±2 kJ/mol)

COC(=O)CN=CCC1CC1 + Br (hydrogen bromide) -> COC(=O)CBr + N=CCC1CC1
Broken: C-N in COC(=O)CN=CCC1CC1 288.2, Br-H in Br (hydrogen bromide) 364.7
Formed: C-Br in COC(=O)CBr 262.8, N-H in N=CCC1CC1 374.3
ΔH = 652.9 - 637.1 = 15.8 kJ/mol

COC(=O)C1CCN(CO)C(=O)C1 + CCl (chloromethane) -> COC(=O)C1CCN(C(C)O)C(=O)C1 + Cl (hydrogen chloride)
Broken: C-H in COC(=O)C1CCN(CO)C(=O)C1 387.4, C-Cl in CCl (chloromethane) 349.7
Formed: C-C in COC(=O)C1CCN(C(C)O)C(=O)C1 350.2, H-Cl in Cl (hydrogen chloride) 431.1
ΔH = 737.1 - 781.3 = -44.2 kJ/mol

C=CC(Cl)CC(C=C)c1ccc(C(F)(F)F)cc1 + F (hydrogen fluoride) -> C=CF + C=CC(CCCl)c1ccc(C(F)(F)F)cc1
Broken: C-C in C=CC(Cl)CC(C=C)c1ccc(C(F)(F)F)cc1 414.3, F-H in F (hydrogen fluoride) 570.3
Formed: C-F in C=CF 519.4, C-H in C=CC(CCCl)c1ccc(C(F)(F)F)cc1 409.7
ΔH = 984.6 - 929.1 = 55.5 kJ/mol

O=NOCC(F)(F)F + O (water) -> O=NO + OCC(F)(F)F
Broken: N-O in O=NOCC(F)(F)F 173.2, O-H in O (water) 496.4
Formed: N-O in O=NO 207.5, O-H in OCC(F)(F)F 449.6
ΔH = 669.6 - 657.1 = 12.5 kJ/mol